Enthalpies of homolysis of CCCCC(CN)NC(C)=O, computed (isolated molecules, 298.15 K, ±2 kJ/mol):

{"bond": "C-C", "radicals_formed": "[CH3] (methyl radical) + [CH2]CCC(CN)NC(C)=O", "enthalpy_of_homolysis_kj_per_mol": 371.0}
{"bond": "C-C", "radicals_formed": "[CH2]C (ethyl radical) + [CH2]CC(CN)NC(C)=O", "enthalpy_of_homolysis_kj_per_mol": 366.7}
{"bond": "C-C", "radicals_formed": "[CH2]CC + [CH2]C(CN)NC(C)=O", "enthalpy_of_homolysis_kj_per_mol": 373.8}
{"bond": "C-C", "radicals_formed": "[CH2]CCC + CC(=O)N[CH]CN", "enthalpy_of_homolysis_kj_per_mol": 344.0}
{"bond": "C-C", "radicals_formed": "CCCC[CH]NC(C)=O + [CH2]N", "enthalpy_of_homolysis_kj_per_mol": 326.6}
{"bond": "C-N", "radicals_formed": "[CH2]C(CCCC)NC(C)=O + [NH2] (amino radical)", "enthalpy_of_homolysis_kj_per_mol": 367.8}
{"bond": "C-N", "radicals_formed": "CCCC[CH]CN + CC([NH])=O", "enthalpy_of_homolysis_kj_per_mol": 410.7}
{"bond": "C-N", "radicals_formed": "CCCCC([NH])CN + C[C]=O (acetyl radical)", "enthalpy_of_homolysis_kj_per_mol": 409.1}
{"bond": "C-C", "radicals_formed": "CCCCC(CN)N[C]=O + [CH3] (methyl radical)", "enthalpy_of_homolysis_kj_per_mol": 368.3}
{"bond": "C-H", "radicals_formed": "[CH2]CCCC(CN)NC(C)=O + [H] (hydrogen atom)", "enthalpy_of_homolysis_kj_per_mol": 420.3}
{"bond": "C-H", "radicals_formed": "C[CH]CCC(CN)NC(C)=O + [H] (hydrogen atom)", "enthalpy_of_homolysis_kj_per_mol": 410.3}
{"bond": "C-H", "radicals_formed": "CC[CH]CC(CN)NC(C)=O + [H] (hydrogen atom)", "enthalpy_of_homolysis_kj_per_mol": 412.2}
{"bond": "C-H", "radicals_formed": "CCC[CH]C(CN)NC(C)=O + [H] (hydrogen atom)", "enthalpy_of_homolysis_kj_per_mol": 412.9}
{"bond": "C-H", "radicals_formed": "CCCC[C](CN)NC(C)=O + [H] (hydrogen atom)", "enthalpy_of_homolysis_kj_per_mol": 386.8}
{"bond": "C-H", "radicals_formed": "CCCCC([CH]N)NC(C)=O + [H] (hydrogen atom)", "enthalpy_of_homolysis_kj_per_mol": 383.5}
{"bond": "N-H", "radicals_formed": "CCCCC(C[NH])NC(C)=O + [H] (hydrogen atom)", "enthalpy_of_homolysis_kj_per_mol": 420.9}
{"bond": "N-H", "radicals_formed": "CCCCC(CN)[N]C(C)=O + [H] (hydrogen atom)", "enthalpy_of_homolysis_kj_per_mol": 453.3}
{"bond": "C-H", "radicals_formed": "[CH2]C(=O)NC(CN)CCCC + [H] (hydrogen atom)", "enthalpy_of_homolysis_kj_per_mol": 411.8}